## Electron affinities of radicals (calculated, isolated molecules, 298.15 K, ±1.7 kJ/mol)

radical: anion, electron affinity (kJ/mol)
- CC([S])CBr: CC([S-])CBr, 253